Calculated conformers (isolated molecules, atoms numbered as in the SMILES, hydrogens last, from a machine-learned potential, ±0.1 kcal/mol):

O=C=C(Cc1ccccc1)C(=O)O:

conformer	shape	ΔE (kcal/mol)
1	C2-C3-C4-C5 0°; C3-C4-C5-C6 -84°; C2-C3-C11-O12 -179°; C3-C11-O13-H21 -180°	0.00
2	C2-C3-C4-C5 93°; C3-C4-C5-C6 -95°; C2-C3-C11-O12 180°; C3-C11-O13-H21 179°	0.07
3	C2-C3-C4-C5 -96°; C3-C4-C5-C6 -93°; C2-C3-C11-O12 1°; C3-C11-O13-H21 180°	2.12

O=C=C(Cc1ccccc1)C1CC1:

conformer	shape	ΔE (kcal/mol)
1	C2-C3-C4-C5 115°; C3-C4-C5-C6 110°; C2-C3-C11-C12 -101°	0.00
2	C2-C3-C4-C5 -116°; C3-C4-C5-C6 -101°; C2-C3-C11-C12 99°	0.02
3	C2-C3-C4-C5 -117°; C3-C4-C5-C6 76°; C2-C3-C11-C12 -36°	0.02
4	C2-C3-C4-C5 -119°; C3-C4-C5-C6 -128°; C2-C3-C11-C12 -33°	0.03

O=C=C(Cc1ccccc1)Cc1ccc(Cl)cc1:

conformer	shape	ΔE (kcal/mol)
1	C2-C3-C4-C5 -123°; C3-C4-C5-C6 -120°; C2-C3-C11-C12 -123°; C3-C11-C12-C13 -116°	0.00
2	C2-C3-C4-C5 -124°; C3-C4-C5-C6 -124°; C2-C3-C11-C12 -124°; C3-C11-C12-C13 -114°	0.01
3	C2-C3-C4-C5 -101°; C3-C4-C5-C6 68°; C2-C3-C11-C12 122°; C3-C11-C12-C13 122°	0.33

O=C=C(Cc1ccccc1)Cc1ccc(F)cc1:

conformer	shape	ΔE (kcal/mol)
1	C2-C3-C4-C5 -125°; C3-C4-C5-C6 -119°; C2-C3-C11-C12 -122°; C3-C11-C12-C13 60°	0.00
2	C2-C3-C4-C5 -100°; C3-C4-C5-C6 -112°; C2-C3-C11-C12 123°; C3-C11-C12-C13 -57°	0.57
3	C2-C3-C4-C5 -116°; C3-C4-C5-C6 -115°; C2-C3-C11-C12 2°; C3-C11-C12-C13 86°	1.15